**Enthalpies of homolysis, calculated (gas phase, 298.15 K, machine-learned potential, ±2 kJ/mol)**

CC(=O)NCC=CCO[N+](=O)[O-]

bond: radicals formed | enthalpy of homolysis (kJ/mol)
- N-O: CC(=O)NCC=CC[O] + O=[N+][O-] | 176
- C-O: [CH2]C=CCNC(C)=O + [O][N+](=O)[O-] | 286
- C-H: CC(=O)N[CH]C=CCO[N+](=O)[O-] + hydrogen atom, [H] | 335
- C-N: CC([NH])=O + [CH2]C=CCO[N+](=O)[O-] | 338
- C-H: CC(=O)NCC=C[CH]O[N+](=O)[O-] + hydrogen atom, [H] | 360
- C-C: methyl radical, [CH3] + O=[C]NCC=CCO[N+](=O)[O-] | 372
- C-C: [CH2]NC(C)=O + [CH]=CCO[N+](=O)[O-] | 400
- C-N: acetyl radical, C[C]=O + [NH]CC=CCO[N+](=O)[O-] | 405
- C-H: [CH2]C(=O)NCC=CCO[N+](=O)[O-] + hydrogen atom, [H] | 412
- C-C: [CH]=CCNC(C)=O + [CH2]O[N+](=O)[O-] | 424
- N-H: CC(=O)[N]CC=CCO[N+](=O)[O-] + hydrogen atom, [H] | 455
- C-H: CC(=O)NC[C]=CCO[N+](=O)[O-] + hydrogen atom, [H] | 457
- C-H: CC(=O)NCC=[C]CO[N+](=O)[O-] + hydrogen atom, [H] | 459

CC(=O)NCC=CCS

- C-S: [CH2]C=CCNC(C)=O + sulfanyl radical, [SH] | 256
- C-H: CC(=O)N[CH]C=CCS + hydrogen atom, [H] | 335
- C-N: CC([NH])=O + [CH2]C=CCS | 338
- C-H: CC(=O)NCC=C[CH]S + hydrogen atom, [H] | 348
- S-H: CC(=O)NCC=CC[S] + hydrogen atom, [H] | 368
- C-C: methyl radical, [CH3] + O=[C]NCC=CCS | 371
- C-C: [CH2]NC(C)=O + [CH]=CCS | 398
- C-C: [CH]=CCNC(C)=O + [CH2]S | 400
- C-N: acetyl radical, C[C]=O + [NH]CC=CCS | 406
- C-H: [CH2]C(=O)NCC=CCS + hydrogen atom, [H] | 413
- N-H: CC(=O)[N]CC=CCS + hydrogen atom, [H] | 454
- C-H: CC(=O)NCC=[C]CS + hydrogen atom, [H] | 455
- C-H: CC(=O)NC[C]=CCS + hydrogen atom, [H] | 461

CC(=O)NCC=CCS(C)(=O)=O

- C-S: [CH2]C=CCNC(C)=O + C[S](=O)=O | 253
- C-S: CC(=O)NCC=CC[S](=O)=O + methyl radical, [CH3] | 304
- C-H: CC(=O)N[CH]C=CCS(C)(=O)=O + hydrogen atom, [H] | 337
- C-N: CC([NH])=O + [CH2]C=CCS(C)(=O)=O | 344
- C-C: methyl radical, [CH3] + CS(=O)(=O)CC=CCN[C]=O | 374
- C-H: CC(=O)NCC=C[CH]S(C)(=O)=O + hydrogen atom, [H] | 374
- C-C: [CH2]NC(C)=O + [CH]=CCS(C)(=O)=O | 405
- C-N: acetyl radical, C[C]=O + CS(=O)(=O)CC=CC[NH] | 411
- C-H: [CH2]C(=O)NCC=CCS(C)(=O)=O + hydrogen atom, [H] | 413
- C-H: [CH2]S(=O)(=O)CC=CCNC(C)=O + hydrogen atom, [H] | 441
- C-C: [CH]=CCNC(C)=O + [CH2]S(C)(=O)=O | 447
- C-H: CC(=O)NCC=[C]CS(C)(=O)=O + hydrogen atom, [H] | 455
- N-H: CC(=O)[N]CC=CCS(C)(=O)=O + hydrogen atom, [H] | 456
- C-H: CC(=O)NC[C]=CCS(C)(=O)=O + hydrogen atom, [H] | 458

CC(=O)OCC=CCBr

- C-Br: [CH2]C=CCOC(C)=O + bromine atom, [Br] | 235
- C-O: CC([O])=O + [CH2]C=CCBr | 303
- C-H: CC(=O)O[CH]C=CCBr + hydrogen atom, [H] | 344
- C-H: CC(=O)OCC=C[CH]Br + hydrogen atom, [H] | 359
- C-C: methyl radical, [CH3] + O=[C]OCC=CCBr | 394
- C-H: [CH2]C(=O)OCC=CCBr + hydrogen atom, [H] | 413
- C-O: acetyl radical, C[C]=O + [O]CC=CCBr | 419
- C-C: [CH2]OC(C)=O + [CH]=CCBr | 421
- C-C: [CH]=CCOC(C)=O + [CH2]Br | 424
- C-H: CC(=O)OCC=[C]CBr + hydrogen atom, [H] | 450
- C-H: CC(=O)OC[C]=CCBr + hydrogen atom, [H] | 461